**Calculated acidities (gas phase, 298.15 K, ±0.5 kcal/mol)**

SC=CC1CCC1:

ion formed: atom | deprotonation enthalpy (kcal/mol)
[S-]C=CC1CCC1: S | 343.2

OCCCCBr:

[O-]CCCCBr: O | 369.1

CC(=O)C=Cc1ccc([N+](=O)[O-])cc1:

[CH2-]C(=O)C=Cc1ccc([N+](=O)[O-])cc1: C | 350.1

[N-]=[N+]=NC(=O)CCC(=O)O:

[N-]=[N+]=NC(=O)[CH-]CC(=O)O: C | 337.6
[N-]=[N+]=NC(=O)CCC(=O)[O-]: O | 337.7
[N-]=[N+]=NC(=O)C[CH-]C(=O)O: C | 360.1

CCc1cc(N)nc(N)c1:

CCc1cc([NH-])nc(N)c1: N | 363.6

CC(=O)OC(N)C(=O)NC[N+](=O)[O-]:

CC(=O)OC(N)C(=O)[N-]C[N+](=O)[O-]: N | 339.0
CC(=O)OC(N)C(=O)N[CH-][N+](=O)[O-]: C | 343.1
[CH2-]C(=O)OC(N)C(=O)NC[N+](=O)[O-]: C | 349.3
CC(=O)O[C-](N)C(=O)NC[N+](=O)[O-]: C | 359.9

C=CC(=O)CCC#N:

C=CC(=O)[CH-]CC#N: C | 349.0
C=CC(=O)C[CH-]C#N: C | 363.6

C=CC=C(C=O)C(=O)C(=O)O:

C=CC=C(C=O)C(=O)C(=O)[O-]: O | 327.2

CN(C)c1cccc2cc(S(C)(=O)=O)[nH]c12:

CN(C)c1cccc2cc(S(C)(=O)=O)[n-]c12: N | 333.2
[CH2-]S(=O)(=O)c1cc2cccc(N(C)C)c2[nH]1: C | 359.0

CC#CC(O)COC:

CC#CC([O-])COC: O | 368.8

C=CCC(O)C(O)C=O:

C=CCC(O)[C-](O)C=O: C | 351.2
C=CCC(O)C([O-])C=O: O | 352.7
C=CCC([O-])C(O)C=O: O | 354.6